Geometry, computed (gas phase, Å, at the energy minimum)

CC(=O)O[C@H]1CN(C(F)(F)F)CCO1, C7H10F3NO3

24
C7H10F3NO3
C 0.0552 -0.4563 -3.5461
C -0.2623 -1.0971 -2.2302
O -0.1397 -2.2672 -1.9706
O -0.7147 -0.1869 -1.3453
C -1.0954 -0.7058 -0.0595
C 0.1286 -0.9227 0.8108
N 0.7339 0.3696 1.1226
C 1.9557 0.2632 1.7961
F 2.4958 1.4662 1.9866
F 2.8158 -0.4793 1.1027
F 1.8628 -0.3071 3.0211
C -0.2355 1.2430 1.7856
C -1.3994 1.4373 0.8415
O -1.9946 0.1881 0.4969
H 0.4492 -1.2051 -4.2233
H -0.8467 -0.0116 -3.9614
H 0.7812 0.3404 -3.3992
H -1.6202 -1.6458 -0.2039
H 0.8377 -1.5499 0.2801
H -0.1989 -1.4419 1.7193
H 0.2298 2.2030 1.9952
H -0.5857 0.8010 2.7256
H -1.0666 1.9489 -0.0624
H -2.1859 2.0159 1.3177

Rotational constants (GHz): 1.057, 0.467, 0.389

CNC(=O)CCC(C)=O, C6H11NO2

20
C6H11NO2
C 0.4109 0.9286 2.8781
N 0.5312 1.1065 1.4468
C -0.5753 1.3067 0.6942
O -1.6856 1.4632 1.1796
C -0.3562 1.3146 -0.8070
C -0.6380 -0.0555 -1.4115
C 0.4681 -1.0632 -1.1853
C 0.2069 -2.4620 -1.6747
O 1.5162 -0.7608 -0.6522
H -0.1250 1.7711 3.3062
H -0.1384 0.0201 3.1270
H 1.4062 0.8782 3.3099
H 1.3382 0.7409 0.9693
H -1.0548 2.0399 -1.2167
H 0.6589 1.6217 -1.0540
H -0.7758 0.0229 -2.4934
H -1.5737 -0.4642 -1.0222
H 1.0772 -3.0859 -1.4989
H -0.6583 -2.8764 -1.1569
H -0.0326 -2.4466 -2.7380

Rotational constants (GHz): 2.654, 1.011, 0.857

C=C[C@H](C=O)S/C=C/[N+](=O)[O-], C6H7NO3S

18
C6H7NO3S
C -0.2622 -0.9584 3.4397
C 0.0089 0.0263 2.5864
C 0.3314 -0.2072 1.1457
C 1.6422 0.4365 0.7534
O 2.4576 -0.1069 0.0530
S -0.9697 0.6099 0.1530
C -0.4469 0.1822 -1.4453
C -1.1040 0.5688 -2.5388
N -0.6215 0.1603 -3.8425
O 0.3596 -0.5655 -3.9141
O -1.2546 0.5876 -4.8008
H -0.2736 -1.9919 3.1220
H -0.4793 -0.7510 4.4769
H 0.0119 1.0573 2.9223
H 0.3551 -1.2676 0.9028
H 1.7886 1.4642 1.1286
H 0.4454 -0.4244 -1.5509
H -1.9889 1.1798 -2.5912

Rotational constants (GHz): 2.115, 0.425, 0.376

C=C[C@H](C=O)S/C=C\[N+](=O)[O-], C6H7NO3S

18
C6H7NO3S
C 3.3623 0.6613 -0.0019
C 2.2203 0.6138 -0.6842
C 1.0890 -0.2950 -0.3277
C 0.6591 -1.1431 -1.4979
O 0.3463 -2.3040 -1.3936
S -0.3428 0.7752 0.1045
C -1.4703 -0.4686 0.5166
C -2.7206 -0.3087 0.9669
N -3.2950 0.9907 1.1599
O -4.4381 1.0416 1.5940
O -2.6028 1.9686 0.8774
H 4.1579 1.3296 -0.2950
H 3.5274 0.0350 0.8642
H 2.0725 1.2540 -1.5470
H 1.3346 -0.9318 0.5200
H 0.6060 -0.6159 -2.4658
H -1.1206 -1.4863 0.3920
H -3.3853 -1.1163 1.2175

Rotational constants (GHz): 1.983, 0.486, 0.410

CC(C)c1cc2ccnc(F)c2cc1C(F)F, C13H12F3N

29
C13H12F3N
C -2.0923 0.4879 -2.0601
C -0.9388 1.2908 -1.4568
C -1.4532 2.5567 -0.7750
C -0.1436 0.4163 -0.5075
C -0.6644 0.0982 0.7264
C 0.0157 -0.7401 1.6368
C -0.4922 -1.0835 2.9159
C 0.2409 -1.9040 3.7242
N 1.4545 -2.4250 3.3743
C 1.9042 -2.1059 2.2125
F 3.0893 -2.6125 1.8636
C 1.2664 -1.2693 1.2623
C 1.8076 -0.9549 0.0012
C 1.1233 -0.1345 -0.8623
C 1.7774 0.1467 -2.1796
F 0.9730 -0.2081 -3.2204
F 2.0421 1.4748 -2.3304
H -2.6457 1.0998 -2.7721
H -1.7242 -0.3953 -2.5794
H -2.7832 0.1646 -1.2802
H -0.2877 1.6017 -2.2687
H -1.9497 3.1924 -1.5074
H -0.6375 3.1224 -0.3270
H -2.1790 2.3284 0.0053
H -1.6266 0.4947 1.0223
H -1.4470 -0.6988 3.2440
H -0.1148 -2.1865 4.7043
H 2.7685 -1.3653 -0.2770
H 2.7171 -0.3917 -2.2893

Rotational constants (GHz): 0.783, 0.318, 0.248

C=C(C)[C@H]1CC[C@H](S(C)(=O)=O)C1, C9H16O2S

28
C9H16O2S
C -3.4058 0.6862 0.0930
C -2.4157 0.1386 -0.6152
C -2.6895 -0.7420 -1.8002
C -0.9634 0.3623 -0.3027
C -0.6316 1.2318 0.9049
C 0.8711 1.0126 1.0849
C 1.0865 -0.4721 0.7245
S 2.4681 -0.7215 -0.3698
C 3.8521 -0.1146 0.5471
O 2.6459 -2.1344 -0.5486
O 2.2928 0.1212 -1.5207
C -0.2005 -0.9361 0.0061
H -4.4388 0.5033 -0.1693
H -3.2184 1.3290 0.9409
H -2.3224 -1.7550 -1.6291
H -2.1752 -0.3639 -2.6854
H -3.7546 -0.7958 -2.0139
H -0.4912 0.8115 -1.1843
H -0.8878 2.2806 0.7645
H -1.1728 0.8638 1.7799
H 1.4106 1.6429 0.3764
H 1.2253 1.2458 2.0871
H 1.3026 -1.0909 1.5947
H 3.7194 0.9436 0.7522
H 4.7181 -0.2699 -0.0919
H 3.9518 -0.6910 1.4627
H 0.0118 -1.5354 -0.8773
H -0.7885 -1.5507 0.6894

Rotational constants (GHz): 1.761, 0.475, 0.419